Bond lengths and angles of C[C@@H]1NC(=O)[C@@H]1N, calculated (gas phase, atoms numbered as in the SMILES, hydrogens last):

bond: length (Å)
C1-C2: 1.510
C2-N3: 1.468
N3-C4: 1.368
C4=O5: 1.203
C4-C6: 1.548
C6-N7: 1.440
C6-C2: 1.561

angle: value (degrees)
C1-C2-N3: 115.1
C1-C2-C6: 116.0
N3-C2-C6: 86.8
C2-N3-C4: 96.2
N3-C4-O5: 133.2
N3-C4-C6: 90.9
O5-C4-C6: 135.8
C4-C6-N7: 120.6
C4-C6-C2: 85.6
N7-C6-C2: 117.7